Computed reaction thermochemistry (isolated molecules, 298.15 K, machine-learned potential, ±3 kJ/mol)

reaction: type, ΔH (kJ/mol)
N#CC(O)c1ccc(C(N)=O)[nH]1 -> NC(=O)c1ccc(C=O)[nH]1 + C#N: reverse of the addition of hydrogen cyanide to the carbonyl group, 29
NC(=O)c1cc(Cl)c(C=O)[nH]1 + Cl -> NC(=O)c1ccc(C=O)[nH]1 + ClCl: reverse of the chlorination of the aromatic ring, 110
Cc1ccc(N)[nH]1 + NC=O -> NC(=O)c1ccc(N)[nH]1 + C: reverse of the exchange of groups with methane, -56
N + Nc1ccc(C(=O)O)[nH]1 -> NC(=O)c1ccc(N)[nH]1 + O: reverse of the hydrolysis of the C(=O)-N bond, -3
NC(=O)c1[nH]c(Oc2ccccc2)cc1Cl + Cl -> NC(=O)c1ccc(Oc2ccccc2)[nH]1 + ClCl: reverse of the chlorination of the aromatic ring, 118
NC(=O)c1[nH]c(Oc2ccccc2)cc1[N+](=O)[O-] + O -> NC(=O)c1ccc(Oc2ccccc2)[nH]1 + O[N+](=O)[O-]: reverse of the nitration of the aromatic ring with nitric acid, 130
NC(=O)c1cc([N+](=O)[O-])c(S)[nH]1 + O -> NC(=O)c1ccc(S)[nH]1 + O[N+](=O)[O-]: reverse of the nitration of the aromatic ring with nitric acid, 127
N + O=C(O)c1ccc(S)[nH]1 -> NC(=O)c1ccc(S)[nH]1 + O: reverse of the hydrolysis of the C(=O)-N bond, -5
NCc1ccc(-c2ccc([N+](=O)[O-])cc2)[nH]1 + O -> NCc1ccc(-c2ccccc2)[nH]1 + O[N+](=O)[O-]: reverse of the nitration of the aromatic ring with nitric acid, 132
NC(Cl)c1ccc(-c2ccccc2)[nH]1 + Cl -> NCc1ccc(-c2ccccc2)[nH]1 + ClCl: reverse of the chlorination of a saturated carbon, 144
NCc1cc(Cl)c(Br)[nH]1 + Cl -> NCc1ccc(Br)[nH]1 + ClCl: reverse of the chlorination of the aromatic ring, 113
NCc1ccc(Cl)[nH]1 + Br -> NCc1ccc(Br)[nH]1 + Cl: reverse of the exchange of bromine for chlorine, -5
NCc1cc([N+](=O)[O-])c(C(F)(F)F)[nH]1 + O -> NCc1ccc(C(F)(F)F)[nH]1 + O[N+](=O)[O-]: reverse of the nitration of the aromatic ring with nitric acid, 111
NCc1[nH]c(C(F)(F)F)cc1[N+](=O)[O-] + O -> NCc1ccc(C(F)(F)F)[nH]1 + O[N+](=O)[O-]: reverse of the nitration of the aromatic ring with nitric acid, 127
NC(Cl)c1ccc(CO)[nH]1 + Cl -> NCc1ccc(CO)[nH]1 + ClCl: reverse of the chlorination of a saturated carbon, 144
NCc1cc(Cl)c(CO)[nH]1 + Cl -> NCc1ccc(CO)[nH]1 + ClCl: reverse of the chlorination of the aromatic ring, 117
NCc1[nH]c(Cl)cc1Cl + Cl -> NCc1ccc(Cl)[nH]1 + ClCl: reverse of the chlorination of the aromatic ring, 116
NC(Cl)c1ccc(Cl)[nH]1 + Cl -> NCc1ccc(Cl)[nH]1 + ClCl: reverse of the chlorination of a saturated carbon, 143
Nc1ccc(C(N)Cl)[nH]1 + Cl -> NCc1ccc(N)[nH]1 + ClCl: reverse of the chlorination of a saturated carbon, 145
NCc1cc(Cl)c(N)[nH]1 + Cl -> NCc1ccc(N)[nH]1 + ClCl: reverse of the chlorination of the aromatic ring, 120
CN + Cc1ccc([N+](=O)[O-])[nH]1 -> NCc1ccc([N+](=O)[O-])[nH]1 + C: reverse of the exchange of groups with methane, -22
NCc1[nH]c([N+](=O)[O-])cc1[N+](=O)[O-] + O -> NCc1ccc([N+](=O)[O-])[nH]1 + O[N+](=O)[O-]: reverse of the nitration of the aromatic ring with nitric acid, 123
Nc1ccc(-c2ccc(Cl)[nH]2)cc1[N+](=O)[O-] + O -> Nc1ccc(-c2ccc(Cl)[nH]2)cc1 + O[N+](=O)[O-]: reverse of the nitration of the aromatic ring with nitric acid, 135
Nc1ccc(-c2[nH]c(Cl)cc2[N+](=O)[O-])cc1 + O -> Nc1ccc(-c2ccc(Cl)[nH]2)cc1 + O[N+](=O)[O-]: reverse of the nitration of the aromatic ring with nitric acid, 120